# Bond lengths and angles, computed (isolated molecules, atoms numbered as in the SMILES, hydrogens last)

## C#CCOC(=O)CC#CC

bond	length (Å)
C1#C2	1.204
C2-C3	1.456
C3-O4	1.436
O4-C5	1.348
C5=O6	1.199
C5-C7	1.514
C7-C8	1.455
C8#C9	1.204
C9-C10	1.459

angle	value (degrees)
C1-C2-C3	178.7
C2-C3-O4	108.0
C3-O4-C5	113.7
O4-C5-O6	123.7
O4-C5-C7	109.2
O6-C5-C7	127.0
C5-C7-C8	113.5
C7-C8-C9	179.6
C8-C9-C10	179.4

## O=[N+]([O-])c1ccc(Br)cn1

bond	length (Å)
O1=N2	1.225
N2-O3	1.212
N2-C4	1.487
C4:C5	1.385
C5:C6	1.388
C6:C7	1.388
C7-Br8	1.878
C7:C9	1.392
C9:N10	1.331
N10:C4	1.315

angle	value (degrees)
O1-N2-O3	125.8
O1-N2-C4	116.0
O3-N2-C4	118.1
N2-C4-C5	118.4
N2-C4-N10	115.5
C5-C4-N10	126.1
C4-C5-C6	116.8
C5-C6-C7	118.2
C6-C7-Br8	120.6
C6-C7-C9	119.9
Br8-C7-C9	119.6
C7-C9-N10	122.1
C9-N10-C4	117.0